**C46 fullerenes with a closed shell (machine-learned potential, ±4 kcal/mol), computed**

cage	pairs of pentagons that share an edge	roundness (shortest over longest axis)	energy above the lowest C46 cage with a closed shell (kcal/mol)
C46 no. 55	10	0.72	52.7
C46 no. 20	14	0.60	146.1
C46 no. 53	12	0.65	97.4
C46 no. 77	12	0.73	78.5
C46 no. 8	13	0.66	96.2
C46 no. 85	9	0.78	35.9
C46 no. 65	10	0.77	43.0
C46 no. 80	11	0.74	75.7
C46 no. 107	8	0.79	5.8
C46 no. 109	8	0.86	0.0
C46 no. 61	10	0.76	60.5
C46 no. 76	11	0.72	67.1


**C50 fullerenes with a closed shell (from a machine-learned potential, ±0.17 eV)**

{"cage": "C50 no. 232", "pairs of pentagons that share an edge": "10", "roundness (shortest over longest axis)": "0.70", "energy above the lowest C50 cage with a closed shell (eV)": "5.85"}
{"cage": "C50 no. 244", "pairs of pentagons that share an edge": "8", "roundness (shortest over longest axis)": "0.76", "energy above the lowest C50 cage with a closed shell (eV)": "3.63"}
{"cage": "C50 no. 32", "pairs of pentagons that share an edge": "12", "roundness (shortest over longest axis)": "0.65", "energy above the lowest C50 cage with a closed shell (eV)": "7.04"}
{"cage": "C50 no. 31", "pairs of pentagons that share an edge": "11", "roundness (shortest over longest axis)": "0.69", "energy above the lowest C50 cage with a closed shell (eV)": "5.85"}
{"cage": "C50 no. 10", "pairs of pentagons that share an edge": "14", "roundness (shortest over longest axis)": "0.58", "energy above the lowest C50 cage with a closed shell (eV)": "8.50"}
{"cage": "C50 no. 252", "pairs of pentagons that share an edge": "8", "roundness (shortest over longest axis)": "0.85", "energy above the lowest C50 cage with a closed shell (eV)": "3.00"}
{"cage": "C50 no. 141", "pairs of pentagons that share an edge": "11", "roundness (shortest over longest axis)": "0.64", "energy above the lowest C50 cage with a closed shell (eV)": "7.31"}
{"cage": "C50 no. 83", "pairs of pentagons that share an edge": "10", "roundness (shortest over longest axis)": "0.70", "energy above the lowest C50 cage with a closed shell (eV)": "4.58"}


**C56 fullerenes with a closed shell (from a machine-learned potential, ±0.17 eV)**

cage,pairs of pentagons that share an edge,roundness (shortest over longest axis),energy above the lowest C56 cage with a closed shell (eV)
C56 no. 834,6,0.83,2.21
C56 no. 852,6,0.77,2.36
C56 no. 842,6,0.74,2.52
C56 no. 814,7,0.79,3.20
C56 no. 443,7,0.70,3.26
C56 no. 875,7,0.76,3.27
C56 no. 831,7,0.84,3.28
C56 no. 667,7,0.75,3.29
C56 no. 573,8,0.79,3.88
C56 no. 611,8,0.71,4.34
C56 no. 752,8,0.74,4.37
C56 no. 753,9,0.87,4.43
C56 no. 396,9,0.74,4.50
C56 no. 210,9,0.66,4.54
C56 no. 522,9,0.75,4.86
C56 no. 100,9,0.69,5.09
C56 no. 229,9,0.65,5.11
C56 no. 198,9,0.63,5.41
C56 no. 143,10,0.68,5.51
C56 no. 139,10,0.68,5.83
C56 no. 687,9,0.65,5.83
C56 no. 723,9,0.73,5.92
C56 no. 83,9,0.61,6.26
C56 no. 245,10,0.67,6.32
C56 no. 63,11,0.64,6.63
C56 no. 417,10,0.66,6.99
C56 no. 186,12,0.73,7.01
C56 no. 26,12,0.58,7.79
C56 no. 68,12,0.58,8.59
C56 no. 37,12,0.55,8.74


**C58 fullerenes with a closed shell (±0.17 eV)**

cage          pairs of pentagons that share an edge  roundness (shortest over longest axis)  energy above the lowest C58 cage with a closed shell (eV)
C58 no. 988   6                                      0.77                                    2.35
C58 no. 1054  6                                      0.71                                    2.59
C58 no. 1099  7                                      0.76                                    3.13
C58 no. 778   7                                      0.69                                    3.40
C58 no. 235   10                                     0.62                                    5.79
C58 no. 782   9                                      0.62                                    5.87
C58 no. 79    10                                     0.59                                    6.63
C58 no. 25    13                                     0.56                                    8.21